**Conformers (calculated, isolated molecules, atoms numbered as in the SMILES, hydrogens last, from a machine-learned potential, ±0.1 kcal/mol)**

CO/C=C\CF

conformer: shape | ΔE (kcal/mol)
1: C1-O2-C3-C4 166°; C3-C4-C5-F6 -125° | 0.00
2: C1-O2-C3-C4 -178°; C3-C4-C5-F6 121° | 0.06
3: C1-O2-C3-C4 4°; C3-C4-C5-F6 -82° | 2.30
4: C1-O2-C3-C4 0°; C3-C4-C5-F6 179° | 4.29

OC[C@H]1N[C@@H]1c1ccccc1

1: H12-O1-C2-C3 41°; O1-C2-C3-N4 -33°; N4-C5-C6-C7 -123°; hydrogen bond O1-H···N4 2.16 Å | 0.00
2: H12-O1-C2-C3 170°; O1-C2-C3-N4 -39°; N4-C5-C6-C7 165° | 0.28
3: H12-O1-C2-C3 -55°; O1-C2-C3-N4 69°; N4-C5-C6-C7 -125° | 0.86
4: H12-O1-C2-C3 61°; O1-C2-C3-N4 -158°; N4-C5-C6-C7 -118° | 2.21
5: H12-O1-C2-C3 -176°; O1-C2-C3-N4 -157°; N4-C5-C6-C7 57° | 2.53